Conformers (calculated, isolated molecules, atoms numbered as in the SMILES, hydrogens last, from a machine-learned potential, ±0.004 eV)

COC/C(=C\CC(=O)O)C1CC1:

conformer: shape, ΔE (eV)
1: C1-O2-C3-C4 -179°; O2-C3-C4-C5 -69°; C4-C5-C6-C7 103°; C5-C6-C7-O8 113°; C6-C7-O9-H21 0°; hydrogen bond O9-H···O2 1.78 Å, 0.000
2: C1-O2-C3-C4 -179°; O2-C3-C4-C5 66°; C4-C5-C6-C7 -105°; C5-C6-C7-O8 -113°; C6-C7-O9-H21 -1°; hydrogen bond O9-H···O2 1.78 Å, 0.006
3: C1-O2-C3-C4 67°; O2-C3-C4-C5 52°; C4-C5-C6-C7 -95°; C5-C6-C7-O8 -9°; C6-C7-O9-H21 179°, 0.066

COC/C(=C/CN)C1CC1:

1: C1-O2-C3-C4 -68°; O2-C3-C4-C5 121°; C4-C5-C6-N7 -124°; C5-C6-N7-H19 66°; C3-C4-C8-C9 -131°, 0.000
2: C1-O2-C3-C4 68°; O2-C3-C4-C5 -121°; C4-C5-C6-N7 -138°; C5-C6-N7-H19 -176°; C3-C4-C8-C9 65°, 0.008
3: C1-O2-C3-C4 -175°; O2-C3-C4-C5 -119°; C4-C5-C6-N7 122°; C5-C6-N7-H19 177°; C3-C4-C8-C9 132°, 0.010
4: C1-O2-C3-C4 179°; O2-C3-C4-C5 -3°; C4-C5-C6-N7 117°; C5-C6-N7-H19 -54°; C3-C4-C8-C9 59°, 0.011
5: C1-O2-C3-C4 -175°; O2-C3-C4-C5 -119°; C4-C5-C6-N7 117°; C5-C6-N7-H19 -56°; C3-C4-C8-C9 131°, 0.016

COC/C(=C\CN)C1CC1:

1: C1-O2-C3-C4 -179°; O2-C3-C4-C5 65°; C4-C5-C6-N7 -93°; C5-C6-N7-H19 -59°; C3-C4-C8-C9 -84°, 0.000
2: C1-O2-C3-C4 -68°; O2-C3-C4-C5 122°; C4-C5-C6-N7 -118°; C5-C6-N7-H19 -177°; C3-C4-C8-C9 -155°, 0.010
3: C1-O2-C3-C4 -67°; O2-C3-C4-C5 -61°; C4-C5-C6-N7 98°; C5-C6-N7-H19 -73°; C3-C4-C8-C9 86°, 0.025
4: C1-O2-C3-C4 175°; O2-C3-C4-C5 113°; C4-C5-C6-N7 116°; C5-C6-N7-H19 -65°; C3-C4-C8-C9 -156°, 0.028
5: C1-O2-C3-C4 71°; O2-C3-C4-C5 -114°; C4-C5-C6-N7 120°; C5-C6-N7-H19 -54°; C3-C4-C8-C9 -87°, 0.030

COC/C(=C/S)C1CC1:

1: C1-O2-C3-C4 -70°; O2-C3-C4-C5 113°; C4-C5-S6-H16 17°; C3-C4-C7-C8 5°, 0.000
2: C1-O2-C3-C4 -67°; O2-C3-C4-C5 119°; C4-C5-S6-H16 178°; C3-C4-C7-C8 -58°, 0.030
3: C1-O2-C3-C4 179°; O2-C3-C4-C5 -2°; C4-C5-S6-H16 -178°; C3-C4-C7-C8 128°, 0.037
4: C1-O2-C3-C4 -179°; O2-C3-C4-C5 1°; C4-C5-S6-H16 3°; C3-C4-C7-C8 -53°, 0.042
5: C1-O2-C3-C4 175°; O2-C3-C4-C5 119°; C4-C5-S6-H16 3°; C3-C4-C7-C8 -51°, 0.046

COC/C(=C\S)C1CC1:

1: C1-O2-C3-C4 -63°; O2-C3-C4-C5 -59°; C4-C5-S6-H16 19°; C3-C4-C7-C8 150°, 0.000
2: C1-O2-C3-C4 -69°; O2-C3-C4-C5 122°; C4-C5-S6-H16 -171°; C3-C4-C7-C8 -84°, 0.002
3: C1-O2-C3-C4 62°; O2-C3-C4-C5 50°; C4-C5-S6-H16 -10°; C3-C4-C7-C8 154°, 0.006
4: C1-O2-C3-C4 -176°; O2-C3-C4-C5 -133°; C4-C5-S6-H16 162°; C3-C4-C7-C8 153°, 0.023
5: C1-O2-C3-C4 -178°; O2-C3-C4-C5 71°; C4-C5-S6-H16 -28°; C3-C4-C7-C8 -151°, 0.028

COC/C(=C\c1ccc(C#N)cc1)C1CC1:

1: C1-O2-C3-C4 177°; O2-C3-C4-C5 95°; C4-C5-C6-C7 -37°; C3-C4-C14-C15 153°, 0.000
2: C1-O2-C3-C4 177°; O2-C3-C4-C5 97°; C4-C5-C6-C7 142°; C3-C4-C14-C15 -157°, 0.005
3: C1-O2-C3-C4 178°; O2-C3-C4-C5 136°; C4-C5-C6-C7 -141°; C3-C4-C14-C15 -157°, 0.043
4: C1-O2-C3-C4 -68°; O2-C3-C4-C5 133°; C4-C5-C6-C7 -138°; C3-C4-C14-C15 -156°, 0.053
5: C1-O2-C3-C4 71°; O2-C3-C4-C5 88°; C4-C5-C6-C7 148°; C3-C4-C14-C15 -173°, 0.066